Heats of reaction, calculated (isolated molecules, 298.15 K, machine-learned potential, ±0.03 eV)

reaction	type	ΔH (eV)	Gibbs energy of reaction (eV)
C=CC(C)CN + Br (hydrogen bromide) = CC(Br)C(C)CN	addition of hydrogen bromide to the C=C bond	-0.836	-0.359
C=CC(C)CN + C (methane) = C=CC(C)C + CN (methylamine)	exchange of groups with methane	0.227	0.143
O=C1CC(S)CCN1CO + ClCl (chlorine) = O=C1CC(S)(Cl)CCN1CO + Cl (hydrogen chloride)	chlorination of a saturated carbon	-1.273	-1.228
O=C1CC(S)CCN1CO = O=CN1CCC(S)CC1=O + [H][H] (hydrogen)	loss of hydrogen from the alcohol	0.441	0.062
FC(F)(F)c1cccc2ccc(C3CC3)cc12 + ClCl (chlorine) = FC(F)(F)c1cccc2ccc(C3(Cl)CC3)cc12 + Cl (hydrogen chloride)	chlorination of a saturated carbon	-1.217	-1.185
FC(F)(F)c1cccc2ccc(C3CC3)cc12 + ClCl (chlorine) = FC(F)(F)c1cccc2cc(Cl)c(C3CC3)cc12 + Cl (hydrogen chloride)	chlorination of the aromatic ring	-1.244	-1.222
NC(=O)C1CC([N+](=O)[O-])CCC1=O + CN (methylamine) = CN=C1CCC([N+](=O)[O-])CC1C(N)=O + O (water)	imine formation with methylamine	-0.093	-0.038
NC(=O)C1CC([N+](=O)[O-])CCC1=O + O (water) = NC(=O)C1CC([N+](=O)[O-])CCC1(O)O	hydration of the carbonyl group	-0.512	0.039
N=CCCC(=O)O = CCC=N + O=C=O (carbon dioxide)	loss of carbon dioxide	-0.221	-0.676
N=CCCC(=O)O + ClCl (chlorine) = N=CCC(Cl)C(=O)O + Cl (hydrogen chloride)	chlorination of a saturated carbon	-1.119	-1.091
CS(=O)(=O)OCCF + C (methane) = CCF + COS(C)(=O)=O (methyl methanesulfonate)	exchange of groups with methane	0.155	0.031
CS(=O)(=O)OCCF + C (methane) = CCOS(C)(=O)=O + CF (fluoromethane)	exchange of groups with methane	0.175	0.083
Clc1ncccc1C1CC1 + O[N+](=O)[O-] (nitric acid) = O=[N+]([O-])c1ccnc(Cl)c1C1CC1 + O (water)	nitration of the aromatic ring with nitric acid	-1.046	-0.979
Clc1ncccc1C1CC1 + [H][H] (hydrogen) = CCCc1cccnc1Cl	opening of the three-membered ring with hydrogen	-1.592	-1.257
CN(C)C1=CC1S(C)=O + Br (hydrogen bromide) = CN(C)C1(Br)CC1S(C)=O	addition of hydrogen bromide to the C=C bond	-1.465	-0.943
CN(C)C1=CC1S(C)=O + O (water) = CN(C)C1C(O)C1S(C)=O	addition of water to the C=C bond	-1.140	-0.577
C#CCN(C)C(=O)Cc1ccccc1 + O[N+](=O)[O-] (nitric acid) = C#CCN(C)C(=O)Cc1cccc([N+](=O)[O-])c1 + O (water)	nitration of the aromatic ring with nitric acid	-1.325	-1.252
C#CCN(C)C(=O)Cc1ccccc1 + ClCl (chlorine) = C#CCN(CCl)C(=O)Cc1ccccc1 + Cl (hydrogen chloride)	chlorination of a saturated carbon	-1.353	-1.314
CC(C)CCC(C)Cc1ccccc1 + ClCl (chlorine) = CC(Cc1ccccc1)CC(Cl)C(C)C + Cl (hydrogen chloride)	chlorination of a saturated carbon	-1.383	-1.341
CC(C)CCC(C)Cc1ccccc1 + C (methane) = CC(C)CCC(C)C + Cc1ccccc1 (toluene)	exchange of groups with methane	0.153	0.004
C#CCCCCCC1CC1 + C (methane) = C#CCCCCC + CC1CC1 (methylcyclopropane)	exchange of groups with methane	0.131	0.032
C#CCCCCCC1CC1 + [H][H] (hydrogen) = C#CCCCCCC(C)C	opening of the three-membered ring with hydrogen	-1.615	-1.268
COC(CCl)(CB(O)O)OC + ClCl (chlorine) = COC(CCl)(CB(O)O)OCCl + Cl (hydrogen chloride)	chlorination of a saturated carbon	-1.276	-1.256
COC(CCl)(CB(O)O)OC + C (methane) = CCl (chloromethane) + COC(C)(CB(O)O)OC	exchange of groups with methane	0.140	0.071